Bond dissociation enthalpy by substituent, computed (isolated molecules, 298.15 K, machine-learned potential, ±2 kJ/mol)

substituent	molecule	product	bond dissociation enthalpy (kJ/mol)
trifluoromethoxy	N#Cc1ccc(CC(=O)SCOC(F)(F)F)cc1	N#Cc1ccc([CH]C(=O)SCOC(F)(F)F)cc1 + [H]	349.8
hydroxy	N#Cc1ccc(CC(=O)SCO)cc1	N#Cc1ccc([CH]C(=O)SCO)cc1 + [H]	350.1
fluoro	N#Cc1ccc(CC(=O)SCF)cc1	N#Cc1ccc([CH]C(=O)SCF)cc1 + [H]	350.1
H	CSC(=O)Cc1ccc(C#N)cc1	CSC(=O)[CH]c1ccc(C#N)cc1 + [H]	350.7
hydroxymethyl	N#Cc1ccc(CC(=O)SCCO)cc1	N#Cc1ccc([CH]C(=O)SCCO)cc1 + [H]	351.0
carboxymethyl	N#Cc1ccc(CC(=O)SCCC(=O)O)cc1	N#Cc1ccc([CH]C(=O)SCCC(=O)O)cc1 + [H]	352.0
methylthio	CSCSC(=O)Cc1ccc(C#N)cc1	CSCSC(=O)[CH]c1ccc(C#N)cc1 + [H]	353.4

substituent	molecule	product	bond dissociation enthalpy (kJ/mol)
bromo	BrN1CCN(C2CC2)CC1	BrN1C[CH]N(C2CC2)CC1 + [H]	390.9
fluoro	FN1CCN(C2CC2)CC1	FN1C[CH]N(C2CC2)CC1 + [H]	391.3
mercapto	SN1CCN(C2CC2)CC1	SN1C[CH]N(C2CC2)CC1 + [H]	391.6
isopropyl	CC(C)N1CCN(C2CC2)CC1	CC(C)N1C[CH]N(C2CC2)CC1 + [H]	392.0
acetoxy	CC(=O)ON1CCN(C2CC2)CC1	CC(=O)ON1C[CH]N(C2CC2)CC1 + [H]	392.4
vinyl	C=CN1CCN(C2CC2)CC1	C=CN1C[CH]N(C2CC2)CC1 + [H]	392.8
carbamoyl	NC(=O)N1CCN(C2CC2)CC1	NC(=O)N1C[CH]N(C2CC2)CC1 + [H]	394.5
trifluoromethyl	FC(F)(F)N1CCN(C2CC2)CC1	FC(F)(F)N1C[CH]N(C2CC2)CC1 + [H]	400.0

substituent	molecule	product	bond dissociation enthalpy (kJ/mol)
H	FC(F)(F)Oc1ccccc1 (trifluoromethoxybenzene)	FC(F)(F)Oc1[c]cccc1 + [H]	476.7
methoxymethyl	COCc1cccc(OC(F)(F)F)c1	COCc1[c]c(OC(F)(F)F)ccc1 + [H]	477.2
2-oxopropyl	CC(=O)Cc1cccc(OC(F)(F)F)c1	CC(=O)Cc1[c]c(OC(F)(F)F)ccc1 + [H]	477.7
phenyl	FC(F)(F)Oc1cccc(-c2ccccc2)c1	FC(F)(F)Oc1[c]c(-c2ccccc2)ccc1 + [H]	477.9
chloromethyl	FC(F)(F)Oc1cccc(CCl)c1	FC(F)(F)Oc1[c]c(CCl)ccc1 + [H]	478.7
cyano	N#Cc1cccc(OC(F)(F)F)c1	N#Cc1[c]c(OC(F)(F)F)ccc1 + [H]	484.9